Calculated geometry (gas phase, Å, at the energy minimum)

**C=C[C@@H](NC(=O)c1ccccc1)[N+](=O)[O-], C10H10N2O3**

Rotational constants (GHz): 1.249, 0.335, 0.294

25
C10H10N2O3
H 1.063 -0.735 1.481
H -2.889 0.858 1.102
C -0.908 0.070 1.135
O -0.080 1.243 -4.113
N 0.164 1.176 -2.922
C -0.931 -0.113 -0.343
O 0.297 2.114 -2.160
H -1.028 0.601 4.960
O -1.961 -0.160 -0.982
H -2.972 1.222 3.563
C 0.187 -0.283 1.925
C -2.089 0.801 3.104
C -0.994 0.451 3.890
C 0.140 -0.095 3.302
C 2.546 -1.441 -2.231
H 1.096 0.142 -0.477
C -2.049 0.604 1.731
C 0.353 -0.252 -2.361
H 2.400 -1.680 -1.187
H 1.787 -0.555 -3.982
H 3.450 -1.794 -2.704
H -0.511 -0.778 -2.760
C 1.642 -0.762 -2.930
N 0.302 -0.252 -0.954
H 0.984 -0.382 3.913

**NS(=O)(=O)[C@@H]1OC[C@@H](Br)[C@@H](O)S1, C4H8BrNO4S2**

Rotational constants (GHz): 1.216, 0.335, 0.305

20
C4H8BrNO4S2
S -1.052 0.283 1.237
H 1.522 2.431 -0.404
Br -0.777 3.316 -0.479
C 0.495 1.248 1.039
C 0.568 1.911 -0.326
C -1.072 -0.563 -0.365
N -0.741 -2.907 0.852
H -0.074 2.837 1.951
H 0.475 1.441 -2.420
H -2.079 -0.955 -0.494
C 0.443 0.923 -1.467
O 0.581 2.143 2.100
H -0.290 -2.830 1.751
O -0.193 -2.756 -1.545
H -0.922 -3.854 0.554
O 1.298 -1.634 0.100
H 1.337 0.563 1.123
S -0.009 -2.042 -0.324
H 1.283 0.226 -1.408
O -0.792 0.219 -1.473

**NS(=O)(=O)[C@@H]1OC[C@H](Br)[C@@H](O)S1, C4H8BrNO4S2**

Rotational constants (GHz): 0.943, 0.355, 0.316

20
C4H8BrNO4S2
H -0.276 0.756 -1.562
O -0.353 -0.988 -0.461
H 2.144 2.273 -0.489
H 1.439 -0.847 -1.480
O -2.851 -0.216 -1.854
C 1.813 -0.680 0.611
C 1.663 0.832 0.713
C 1.036 -1.263 -0.551
O 2.354 1.339 -0.408
H -2.725 -1.357 0.529
Br 1.292 -1.514 2.281
C -0.650 0.364 -0.612
S -0.064 1.391 0.770
O -2.775 1.842 -0.446
H -2.714 0.035 1.479
H 2.869 -0.904 0.483
H 2.095 1.186 1.651
N -2.975 -0.380 0.595
H 1.128 -2.345 -0.567
S -2.451 0.476 -0.680

**NS(=O)(=O)[C@@H]1OC[C@H](Br)[C@H](O)S1, C4H8BrNO4S2**

Rotational constants (GHz): 1.020, 0.350, 0.317

20
C4H8BrNO4S2
O 0.153 -0.944 0.703
H -2.951 -0.448 -0.027
O -2.051 -1.595 -2.232
C 1.346 -0.282 1.071
H 0.235 3.303 -0.202
C -0.103 -0.888 -0.668
H 1.897 1.264 -1.149
H 1.518 -0.521 2.116
N -2.652 -1.398 0.148
H 2.186 1.688 1.203
H 0.707 -1.349 -1.242
C 1.261 1.219 0.871
S -0.453 0.781 -1.298
O -1.189 -3.240 -0.567
Br -0.124 1.977 2.011
H -2.346 -1.547 1.100
S -1.563 -1.920 -0.937
O 0.920 2.967 -0.792
C 1.024 1.596 -0.583
H 2.185 -0.664 0.475